## Geometry and vibrations (calculated, isolated molecules, Å, at the energy minimum)

### C=C(C)[C@H](C=O)/C=C/CF, C8H11FO

21
C=C(C)[C@H](C=O)/C=C/CF C8H11FO
H 1.566 0.235 -1.138
F 0.171 -3.241 -1.856
C 1.401 1.252 -0.784
C -0.712 -2.922 -0.825
C -0.314 -0.975 0.648
H -0.899 -0.798 -1.365
H 1.533 1.939 -1.617
C -0.652 -1.463 -0.545
C 0.675 0.787 2.124
H -0.048 -1.652 1.452
C 0.035 1.397 -0.181
H -1.704 -3.229 -1.157
C -0.286 0.489 0.986
C -0.854 2.290 -0.620
H -0.426 -3.503 0.051
H -1.833 2.379 -0.168
O 1.313 -0.039 2.725
H 2.176 1.459 -0.042
H -1.268 0.788 1.375
H -0.623 2.948 -1.446
H 0.749 1.860 2.381

Harmonic vibrations (cm^-1): 46, 61, 70, 83, 130, 150, 173, 212, 266, 324, 364, 431, 442, 524, 612, 681, 739, 774, 842, 911, 928, 975, 997, 1008, 1021, 1040, 1054, 1078, 1120, 1151, 1243, 1270, 1284, 1316, 1323, 1341, 1413, 1414, 1421, 1455, 1488, 1503, 1516, 1702, 1722, 1781, 2928, 2998, 3033, 3057, 3099, 3113, 3136, 3144, 3157, 3167, 3234
Zero-point energy: 451 kJ/mol
Entropy at 298.15 K (vibrations below 60 cm^-1 counted as 60): 447.8 J/(mol K)
Rotational constants (GHz): 1.647, 0.775, 0.629

### C=CC/C=N/Cc1ccc(C#N)cc1, C12H12N2

26
C=CC/C=N/Cc1ccc(C#N)cc1 C12H12N2
H 1.421 1.041 2.035
C 0.423 -2.942 1.103
C 2.321 -1.172 0.109
C -2.828 3.201 -2.353
H -3.162 2.923 -3.342
H 3.055 -0.483 -0.287
C 1.216 -0.680 0.801
C -2.033 2.595 -0.056
C 1.694 -4.835 0.202
H 3.343 -2.914 -0.629
H -2.587 1.229 -1.697
C -0.624 2.120 0.133
H -2.075 3.674 0.104
C 1.536 -3.424 0.411
H 0.140 2.588 -0.501
C 1.064 0.803 1.030
H 1.691 1.351 0.316
H -0.311 -3.637 1.483
H -0.595 -1.196 1.819
N -0.331 1.202 0.958
C -2.515 2.281 -1.443
C 0.269 -1.578 1.295
H -2.765 4.258 -2.127
N 1.819 -5.973 0.031
H -2.655 2.106 0.693
C 2.488 -2.536 -0.087

Harmonic vibrations (cm^-1): 12, 19, 60, 81, 100, 119, 151, 212, 262, 288, 311, 402, 406, 407, 430, 498, 540, 549, 572, 655, 670, 707, 740, 829, 844, 859, 891, 936, 944, 972, 974, 996, 1011, 1024, 1041, 1064, 1090, 1129, 1163, 1197, 1218, 1231, 1245, 1262, 1302, 1310, 1324, 1333, 1370, 1405, 1445, 1457, 1477, 1489, 1547, 1613, 1660, 1689, 1726, 2280, 2989, 3004, 3043, 3052, 3107, 3144, 3158, 3181, 3201, 3208, 3216, 3239
Zero-point energy: 551 kJ/mol
Entropy at 298.15 K (vibrations below 60 cm^-1 counted as 60): 487.0 J/(mol K)
Rotational constants (GHz): 1.572, 0.251, 0.237